Calculated bond strengths (gas phase, 298.15 K, ±0.5 kcal/mol):

Clc1ccc(-c2ccccc2)cn1:

bond: radicals formed | bond dissociation enthalpy (kcal/mol)
C-Cl: [Cl] + [c]1ccc(-c2ccccc2)cn1 | 93.2
C-H: Clc1ccc(-c2ccccc2)[c]n1 + [H] | 107.7
C-H: Clc1c[c]c(-c2ccccc2)cn1 + [H] | 112.5
C-H: Clc1ccc(-c2[c]cccc2)cn1 + [H] | 112.7
C-H: Clc1ccc(-c2c[c]ccc2)cn1 + [H] | 112.9
C-H: Clc1ccc(-c2cc[c]cc2)cn1 + [H] | 113.1
C-H: Clc1[c]cc(-c2ccccc2)cn1 + [H] | 114.3
C-C: Clc1cc[c]cn1 + [c]1ccccc1 | 119.4

Clc1ccc(Br)cn1:

C-Br: Clc1cc[c]cn1 + [Br] | 82.1
C-Cl: [Cl] + Brc1cc[c]nc1 | 92.9
C-H: Clc1ccc(Br)[c]n1 + [H] | 109.5
C-H: Clc1c[c]c(Br)cn1 + [H] | 114.0
C-H: Clc1[c]cc(Br)cn1 + [H] | 114.4

Clc1ccc(C2CC2)cn1:

C-Cl: [Cl] + [c]1ccc(C2CC2)cn1 | 93.3
C-H: Clc1ccc([C]2CC2)cn1 + [H] | 97.9
C-H: Clc1ccc(C2CC2)[c]n1 + [H] | 107.3
C-H: Clc1ccc(C2[CH]C2)cn1 + [H] | 108.8
C-H: Clc1c[c]c(C2CC2)cn1 + [H] | 112.0
C-H: Clc1[c]cc(C2CC2)cn1 + [H] | 114.2
C-C: Clc1cc[c]cn1 + [CH]1CC1 | 114.4

Clc1ccc(Cc2ccccc2)cn1:

C-H: Clc1ccc([CH]c2ccccc2)cn1 + [H] | 83.4
C-C: [CH2]c1ccc(Cl)nc1 + [c]1ccccc1 | 90.8
C-C: Clc1cc[c]cn1 + [CH2]c1ccccc1 | 92.5
C-Cl: [Cl] + [c]1ccc(Cc2ccccc2)cn1 | 93.1
C-H: Clc1ccc(Cc2ccccc2)[c]n1 + [H] | 108.2
C-H: Clc1ccc(Cc2[c]cccc2)cn1 + [H] | 112.6
C-H: Clc1ccc(Cc2c[c]ccc2)cn1 + [H] | 112.6
C-H: Clc1c[c]c(Cc2ccccc2)cn1 + [H] | 112.8
C-H: Clc1ccc(Cc2cc[c]cc2)cn1 + [H] | 113.0
C-H: Clc1[c]cc(Cc2ccccc2)cn1 + [H] | 114.2

FC(F)(F)c1ccc(Br)nc1:

C-Br: FC(F)(F)c1cc[c]nc1 + [Br] | 77.3
C-H: FC(F)(F)c1[c]nc(Br)cc1 + [H] | 109.2
C-C: F[C](F)F + Brc1cc[c]cn1 | 109.9
C-H: FC(F)(F)c1[c]cc(Br)nc1 + [H] | 113.8
C-H: FC(F)(F)c1c[c]c(Br)nc1 + [H] | 114.9
C-F: [F] + F[C](F)c1ccc(Br)nc1 | 118.7

FC(F)(F)c1ccc(C2CC2)cn1:

C-H: FC(F)(F)c1ccc([C]2CC2)cn1 + [H] | 97.9
C-C: F[C](F)F + [c]1ccc(C2CC2)cn1 | 105.1
C-H: FC(F)(F)c1ccc(C2CC2)[c]n1 + [H] | 106.9
C-H: FC(F)(F)c1ccc(C2[CH]C2)cn1 + [H] | 108.6
C-H: FC(F)(F)c1c[c]c(C2CC2)cn1 + [H] | 112.2
C-H: FC(F)(F)c1[c]cc(C2CC2)cn1 + [H] | 114.1
C-C: FC(F)(F)c1cc[c]cn1 + [CH]1CC1 | 114.5
C-F: [F] + F[C](F)c1ccc(C2CC2)cn1 | 120.4

FC(F)(F)c1ccc(Cc2ccccc2)nc1:

C-H: FC(F)(F)c1ccc([CH]c2ccccc2)nc1 + [H] | 81.8
C-C: FC(F)(F)c1cc[c]nc1 + [CH2]c1ccccc1 | 88.2
C-C: [CH2]c1ccc(C(F)(F)F)cn1 + [c]1ccccc1 | 92.0
C-H: FC(F)(F)c1[c]nc(Cc2ccccc2)cc1 + [H] | 108.0
C-C: F[C](F)F + [c]1ccc(Cc2ccccc2)nc1 | 110.5
C-H: FC(F)(F)c1ccc(Cc2[c]cccc2)nc1 + [H] | 112.5
C-H: FC(F)(F)c1ccc(Cc2c[c]ccc2)nc1 + [H] | 112.6
C-H: FC(F)(F)c1ccc(Cc2cc[c]cc2)nc1 + [H] | 113.0
C-H: FC(F)(F)c1[c]cc(Cc2ccccc2)nc1 + [H] | 113.4
C-H: FC(F)(F)c1c[c]c(Cc2ccccc2)nc1 + [H] | 113.5
C-F: [F] + F[C](F)c1ccc(Cc2ccccc2)nc1 | 119.5

FC(F)(F)c1ccc(Cl)nc1:

C-Cl: FC(F)(F)c1cc[c]nc1 + [Cl] | 92.7
C-H: FC(F)(F)c1[c]nc(Cl)cc1 + [H] | 109.2
C-C: F[C](F)F + Clc1cc[c]cn1 | 110.0
C-H: FC(F)(F)c1[c]cc(Cl)nc1 + [H] | 114.0
C-H: FC(F)(F)c1c[c]c(Cl)nc1 + [H] | 115.1
C-F: [F] + F[C](F)c1ccc(Cl)nc1 | 118.7